Conformers (calculated, gas phase, atoms numbered as in the SMILES, hydrogens last, ±0.1 kcal/mol)

CP(C)[C@H](Cl)c1ccccc1

conformer,shape,energy above the lowest (kcal/mol)
1,C1-P2-C4-Cl5 -171°; P2-C4-C6-C7 64°,0.00
2,C1-P2-C4-Cl5 75°; P2-C4-C6-C7 -93°,0.93

CP(C)[C@H](S)c1ccccc1

conformer,shape,energy above the lowest (kcal/mol)
1,C1-P2-C4-S5 -172°; P2-C4-S5-H19 -44°; P2-C4-C6-C7 -113°,0.00
2,C1-P2-C4-S5 77°; P2-C4-S5-H19 38°; P2-C4-C6-C7 -94°,0.39
3,C1-P2-C4-S5 -74°; P2-C4-S5-H19 57°; P2-C4-C6-C7 -117°,0.73
4,C1-P2-C4-S5 81°; P2-C4-S5-H19 -173°; P2-C4-C6-C7 -94°,0.90
5,C1-P2-C4-S5 -48°; P2-C4-S5-H19 62°; P2-C4-C6-C7 -86°,1.58

CP(C)[C@H](c1ccccc1)C(F)F

conformer,shape,energy above the lowest (kcal/mol)
1,C1-P2-C4-C5 -56°; P2-C4-C5-C6 -58°; P2-C4-C11-F12 -57°,0.00
2,C1-P2-C4-C5 44°; P2-C4-C5-C6 -82°; P2-C4-C11-F12 -178°,0.64
3,C1-P2-C4-C5 -69°; P2-C4-C5-C6 -56°; P2-C4-C11-F12 -180°,1.44
4,C1-P2-C4-C5 -52°; P2-C4-C5-C6 -83°; P2-C4-C11-F12 -59°,2.31
5,C1-P2-C4-C5 59°; P2-C4-C5-C6 -97°; P2-C4-C11-F12 48°,2.38

CP(C)[C@H](c1ccccc1)C1CCC1

conformer,shape,energy above the lowest (kcal/mol)
1,C1-P2-C4-C5 -160°; P2-C4-C5-C6 116°; P2-C4-C11-C12 179°,0.00
2,C1-P2-C4-C5 -167°; P2-C4-C5-C6 -46°; P2-C4-C11-C12 64°,1.05
3,C1-P2-C4-C5 -51°; P2-C4-C5-C6 -86°; P2-C4-C11-C12 -170°,1.09
4,C1-P2-C4-C5 38°; P2-C4-C5-C6 -88°; P2-C4-C11-C12 -66°,1.92
5,C1-P2-C4-C5 -64°; P2-C4-C5-C6 -66°; P2-C4-C11-C12 -89°,2.01